Conformers, calculated (gas phase, atoms numbered as in the SMILES, hydrogens last, ±0.004 eV)

C=C[C@@H](O/C=C/[S@@](C)=O)c1ccc(C)cc1:

conformer: shape | energy above the lowest (eV)
1: C1-C2-C3-O4 -132°; C2-C3-O4-C5 -165°; C3-O4-C5-C6 -3°; C5-C6-S7-C8 127°; C2-C3-C10-C11 97° | 0.000
2: C1-C2-C3-O4 -1°; C2-C3-O4-C5 -167°; C3-O4-C5-C6 -2°; C5-C6-S7-C8 127°; C2-C3-C10-C11 102° | 0.013
3: C1-C2-C3-O4 -1°; C2-C3-O4-C5 -169°; C3-O4-C5-C6 -174°; C5-C6-S7-C8 -115°; C2-C3-C10-C11 122° | 0.058
4: C1-C2-C3-O4 -1°; C2-C3-O4-C5 -172°; C3-O4-C5-C6 -177°; C5-C6-S7-C8 -116°; C2-C3-C10-C11 117° | 0.058
5: C1-C2-C3-O4 133°; C2-C3-O4-C5 -75°; C3-O4-C5-C6 1°; C5-C6-S7-C8 -116°; C2-C3-C10-C11 100° | 0.060

C=C[C@@H](O/C=C/[S@](C)=O)c1ccc(F)cc1:

1: C1-C2-C3-O4 -131°; C2-C3-O4-C5 -167°; C3-O4-C5-C6 0°; C5-C6-S7-C8 116°; C2-C3-C10-C11 96° | 0.000
2: C1-C2-C3-O4 134°; C2-C3-O4-C5 -75°; C3-O4-C5-C6 1°; C5-C6-S7-C8 118°; C2-C3-C10-C11 97° | 0.065
3: C1-C2-C3-O4 117°; C2-C3-O4-C5 -70°; C3-O4-C5-C6 176°; C5-C6-S7-C8 116°; C2-C3-C10-C11 76° | 0.070
4: C1-C2-C3-O4 119°; C2-C3-O4-C5 -68°; C3-O4-C5-C6 -175°; C5-C6-S7-C8 117°; C2-C3-C10-C11 -80° | 0.071
5: C1-C2-C3-O4 3°; C2-C3-O4-C5 73°; C3-O4-C5-C6 179°; C5-C6-S7-C8 115°; C2-C3-C10-C11 156° | 0.103

C=C[C@@H](O/C=C\[S@@](C)=O)c1ccc(F)cc1:

1: C1-C2-C3-O4 122°; C2-C3-O4-C5 -172°; C3-O4-C5-C6 -157°; C5-C6-S7-C8 -68°; C2-C3-C10-C11 92° | 0.000
2: C1-C2-C3-O4 122°; C2-C3-O4-C5 -63°; C3-O4-C5-C6 169°; C5-C6-S7-C8 81°; C2-C3-C10-C11 96° | 0.023
3: C1-C2-C3-O4 -134°; C2-C3-O4-C5 -169°; C3-O4-C5-C6 166°; C5-C6-S7-C8 78°; C2-C3-C10-C11 -73° | 0.027
4: C1-C2-C3-O4 -6°; C2-C3-O4-C5 -76°; C3-O4-C5-C6 160°; C5-C6-S7-C8 140°; C2-C3-C10-C11 113° | 0.035
5: C1-C2-C3-O4 120°; C2-C3-O4-C5 -71°; C3-O4-C5-C6 156°; C5-C6-S7-C8 81°; C2-C3-C10-C11 -147° | 0.047